**Bonds broken and formed, calculated (gas phase, 298.15 K, bond dissociation enthalpies in kJ/mol, ±2 kJ/mol)**

CNC(=O)CC1CC1 + hydrogen sulfide (S) -> methanethiol (CS) + NC(=O)CC1CC1: ΔH 0.9 kJ/mol
  broken: C-N in CNC(=O)CC1CC1 398.2, S-H in hydrogen sulfide (S) 380.5
  formed: C-S in methanethiol (CS) 311.1, N-H in NC(=O)CC1CC1 466.7

CNC(=O)CCCl + hydrogen peroxide (OO) -> CNC(=O)CC(O)Cl + water (O): ΔH -295.3 kJ/mol
  broken: C-H in CNC(=O)CCCl 410.0, O-O in hydrogen peroxide (OO) 209.5
  formed: C-O in CNC(=O)CC(O)Cl 418.4, H-O in water (O) 496.4

CNC(=O)CCN + chlorine (ClCl) -> CNCl + NCCC(=O)Cl: ΔH 47.5 kJ/mol
  broken: N-C in CNC(=O)CCN 409.2, Cl-Cl in chlorine (ClCl) 242.0
  formed: N-Cl in CNCl 248.8, C-Cl in NCCC(=O)Cl 354.9

CNC(=O)CCO + chloromethane (CCl) -> methanol (CO) + CNC(=O)CCCl: ΔH 16.3 kJ/mol
  broken: O-C in CNC(=O)CCO 406.2, C-Cl in chloromethane (CCl) 349.7
  formed: O-C in methanol (CO) 384.1, C-Cl in CNC(=O)CCCl 355.5

CNC(=O)CCOC + hydrogen peroxide (OO) -> CNC(=O)CO + COCO: ΔH -229.4 kJ/mol
  broken: C-C in CNC(=O)CCOC 355.2, O-O in hydrogen peroxide (OO) 209.5
  formed: C-O in CNC(=O)CO 385.4, C-O in COCO 408.7

CNC(=O)CN + hydrogen peroxide (OO) -> CNO + glycine (NCC(=O)O): ΔH -102.0 kJ/mol
  broken: N-C in CNC(=O)CN 407.5, O-O in hydrogen peroxide (OO) 209.5
  formed: N-O in CNO 263.8, C-O in glycine (NCC(=O)O) 455.2

CNC(=O)COC + hydrogen bromide (Br) -> COCC(=O)NCBr + hydrogen ([H][H]): ΔH 51.8 kJ/mol
  broken: C-H in CNC(=O)COC 390.9, Br-H in hydrogen bromide (Br) 364.7
  formed: C-Br in COCC(=O)NCBr 268.4, H-H in hydrogen ([H][H]) 435.4